**Isomers of C4H5ClO2, computed (gas phase, 298.15 K, ±0.17 kcal/mol)**

| isomer | relative enthalpy (kcal/mol) |
| --- | --- |
| O=C(O)C/C=C/Cl | 1.2 |
| O=C(O)C/C=C\Cl | 0.0 |